Isomers (calculated, gas phase, 298.15 K)

C7H11NO3 (±0.5 kcal/mol):

{"isomer": "CC#CN[C@@H](COC)C(=O)O", "relative_enthalpy_kcal_per_mol": 57.0}
{"isomer": "O=CN(CC(=O)O)CC1CC1", "relative_enthalpy_kcal_per_mol": 17.3}
{"isomer": "CC[C@@](O)(C#N)CCC(=O)O", "relative_enthalpy_kcal_per_mol": 0.0}

C5H10O4S (±0.2 kcal/mol):

{"isomer": "CS(=O)(=O)/C=C\\OCCO", "relative_enthalpy_kcal_per_mol": 0.5}
{"isomer": "CS(=O)(=O)/C=C/OCCO", "relative_enthalpy_kcal_per_mol": 0.0}

C12H11N (±0.2 kcal/mol):

{"isomer": "C#C/C=C\\C=N/c1ccc(C)cc1", "relative_enthalpy_kcal_per_mol": 3.2}
{"isomer": "C#C/C=C/C=N\\c1ccc(C)cc1", "relative_enthalpy_kcal_per_mol": 2.8}
{"isomer": "C#C/C=C\\C=N\\c1ccc(C)cc1", "relative_enthalpy_kcal_per_mol": 0.0}
{"isomer": "C#C/C=C/C=N/c1ccc(C)cc1", "relative_enthalpy_kcal_per_mol": 0.0}

C6H8N2O (±0.4 kcal/mol):

{"isomer": "C#C/C(CC(N)=O)=N\\C", "relative_enthalpy_kcal_per_mol": 32.3}
{"isomer": "C/N=C(\\CC#N)CC=O", "relative_enthalpy_kcal_per_mol": 20.8}
{"isomer": "N#CC(C#N)CCCO", "relative_enthalpy_kcal_per_mol": 14.1}
{"isomer": "N#CC[C@@H](C#N)CCO", "relative_enthalpy_kcal_per_mol": 8.8}
{"isomer": "N#CCC[C@@H](C#N)CO", "relative_enthalpy_kcal_per_mol": 7.2}
{"isomer": "C=CC[C@@H](C#N)C(N)=O", "relative_enthalpy_kcal_per_mol": 0.0}

C18H20 (±0.3 kcal/mol):

{"isomer": "C(=C/CCc1ccccc1)/CCc1ccccc1", "relative_enthalpy_kcal_per_mol": 0.9}
{"isomer": "C(=C\\CCc1ccccc1)/CCc1ccccc1", "relative_enthalpy_kcal_per_mol": 0.0}

C8H7FO (±0.5 kcal/mol):

{"isomer": "C#CC(=O)/C(=C/C=C)CF", "relative_enthalpy_kcal_per_mol": 73.8}
{"isomer": "C#Cc1cc(F)oc1CC", "relative_enthalpy_kcal_per_mol": 55.9}
{"isomer": "CC#Cc1ccc(CF)o1", "relative_enthalpy_kcal_per_mol": 55.1}
{"isomer": "F[C@@H]1C=C(c2ccco2)C1", "relative_enthalpy_kcal_per_mol": 47.7}
{"isomer": "C=C(/C=C/F)c1ccco1", "relative_enthalpy_kcal_per_mol": 42.6}
{"isomer": "O/C=C\\c1ccc(F)cc1", "relative_enthalpy_kcal_per_mol": 14.4}
{"isomer": "O=C[C@@H](F)c1ccccc1", "relative_enthalpy_kcal_per_mol": 12.0}
{"isomer": "O=CCc1ccc(F)cc1", "relative_enthalpy_kcal_per_mol": 9.0}
{"isomer": "O=Cc1ccc(CF)cc1", "relative_enthalpy_kcal_per_mol": 8.0}
{"isomer": "Cc1cccc(C=O)c1F", "relative_enthalpy_kcal_per_mol": 4.8}
{"isomer": "CC(=O)c1cccc(F)c1", "relative_enthalpy_kcal_per_mol": 0.5}
{"isomer": "CC(=O)c1ccc(F)cc1", "relative_enthalpy_kcal_per_mol": 0.0}

C7H7NO4 (±0.5 kcal/mol):

{"isomer": "C#CCCOC(=O)/C=C/[N+](=O)[O-]", "relative_enthalpy_kcal_per_mol": 113.8}
{"isomer": "C#CCCC(=O)C(=O)C[N+](=O)[O-]", "relative_enthalpy_kcal_per_mol": 113.1}
{"isomer": "C#CCCC(=O)/C=C(\\O)[N+](=O)[O-]", "relative_enthalpy_kcal_per_mol": 111.1}
{"isomer": "O=[N+]([O-])CO/C=C/c1ccco1", "relative_enthalpy_kcal_per_mol": 99.0}
{"isomer": "O=C(O)/C=C/C=C/C=C/[N+](=O)[O-]", "relative_enthalpy_kcal_per_mol": 78.8}
{"isomer": "COC(=O)COC(=O)/C=C/C#N", "relative_enthalpy_kcal_per_mol": 14.1}
{"isomer": "COC(=O)CC(=O)/C=C(\\O)C#N", "relative_enthalpy_kcal_per_mol": 13.4}
{"isomer": "COC(=O)CC(=O)C(=O)CC#N", "relative_enthalpy_kcal_per_mol": 13.2}
{"isomer": "CC(=O)OCC(=O)C(=O)CC#N", "relative_enthalpy_kcal_per_mol": 12.2}
{"isomer": "CC(=O)OCC(=O)/C=C(\\O)C#N", "relative_enthalpy_kcal_per_mol": 10.9}
{"isomer": "CC(=O)O/C(O)=C/C(=O)CC#N", "relative_enthalpy_kcal_per_mol": 2.8}
{"isomer": "N#CCCC(=O)C(=O)CC(=O)O", "relative_enthalpy_kcal_per_mol": 0.0}

C8H16N2 (±0.5 kcal/mol):

{"isomer": "CN(/C=C/C1CC1)CCN", "relative_enthalpy_kcal_per_mol": 44.3}
{"isomer": "C=C/C=C/N(C)CN(C)C", "relative_enthalpy_kcal_per_mol": 40.6}
{"isomer": "CN(/C=C\\N)CC1CCC1", "relative_enthalpy_kcal_per_mol": 39.8}
{"isomer": "C=CCCN(C)/C=C/CN", "relative_enthalpy_kcal_per_mol": 38.6}
{"isomer": "CN(C)CC(=N)C1CCC1", "relative_enthalpy_kcal_per_mol": 36.0}
{"isomer": "C=C[C@@H](CC)N/C=C\\CN", "relative_enthalpy_kcal_per_mol": 32.1}
{"isomer": "C=C[C@@H](CN)C[C@H](N)C=C", "relative_enthalpy_kcal_per_mol": 30.9}
{"isomer": "C=C[C@@H](CN)N/C=C/CC", "relative_enthalpy_kcal_per_mol": 30.7}
{"isomer": "CC(C)(C)C[C@@](C)(N)C#N", "relative_enthalpy_kcal_per_mol": 1.4}
{"isomer": "CC[C@@](N)(C#N)CC(C)C", "relative_enthalpy_kcal_per_mol": 1.0}
{"isomer": "CCC[C@@](N)(C#N)C(C)C", "relative_enthalpy_kcal_per_mol": 0.2}
{"isomer": "CC(C)(C)C[C@@H](N)CC#N", "relative_enthalpy_kcal_per_mol": 0.0}